# Enthalpies of isomers (computed, isolated molecules, 298.15 K)

## C4H5ClN2O2 (±0.19 kcal/mol)

{"isomer": "NC(=O)/C=N/C(=O)CCl", "delta_h_relative_to_the_lowest_isomer_listed_kcal_per_mol": 0.0}
{"isomer": "NC(=O)/C=N\\C(=O)CCl", "delta_h_relative_to_the_lowest_isomer_listed_kcal_per_mol": 2.2}

## C11H16OSi (±0.6 kcal/mol)

{"isomer": "C=CC[SiH2]Cc1ccc(OC)cc1", "delta_h_relative_to_the_lowest_isomer_listed_kcal_per_mol": 29.3}
{"isomer": "C=CC[SiH2]OCc1ccc(C)cc1", "delta_h_relative_to_the_lowest_isomer_listed_kcal_per_mol": 0.0}
{"isomer": "CC(=O)CC[SiH2]c1ccc(C)cc1", "delta_h_relative_to_the_lowest_isomer_listed_kcal_per_mol": 3.8}
{"isomer": "C#CC/C(=C\\C=C)C(=O)[Si](C)(C)C", "delta_h_relative_to_the_lowest_isomer_listed_kcal_per_mol": 56.1}
{"isomer": "CC(=O)CC[SiH2]Cc1ccccc1", "delta_h_relative_to_the_lowest_isomer_listed_kcal_per_mol": 4.0}

## C6H12N2S (±0.19 kcal/mol)

{"isomer": "C1NC[C@@H]2SCC[C@@H]2N1", "delta_h_relative_to_the_lowest_isomer_listed_kcal_per_mol": 0.0}
{"isomer": "C1NC[C@@H]2SCC[C@H]2N1", "delta_h_relative_to_the_lowest_isomer_listed_kcal_per_mol": 2.5}

## C10H12O (±0.5 kcal/mol)

{"isomer": "C[C@@H]1O[C@H]1Cc1ccccc1", "delta_h_relative_to_the_lowest_isomer_listed_kcal_per_mol": 17.2}
{"isomer": "COc1cccc2c1CCC2", "delta_h_relative_to_the_lowest_isomer_listed_kcal_per_mol": 0.0}
{"isomer": "C#CCCC=C=CCC(C)=O", "delta_h_relative_to_the_lowest_isomer_listed_kcal_per_mol": 72.0}
{"isomer": "C=C/C=C/C=C/C=C/[C@@H]1CO1", "delta_h_relative_to_the_lowest_isomer_listed_kcal_per_mol": 64.6}
{"isomer": "C#CC[C@@H](/C=C/C=C)OC=C", "delta_h_relative_to_the_lowest_isomer_listed_kcal_per_mol": 81.3}